Geometry (computed, isolated molecules, Å, at the energy minimum):

C=C[C@H](OC/C=C/C(=O)OC)[Si](C)(C)C, C11H20O3Si:

35
C=C[C@H](OC/C=C/C(=O)OC)[Si](C)(C)C
Si -2.4324 0.7264 0.6032
H 1.1728 2.1199 -0.2057
H 1.0312 -0.8291 2.4145
H -3.2659 3.0318 0.9847
H 3.2903 -3.0246 -4.3905
C 3.1171 -2.0703 -1.3263
H -3.6994 1.9802 2.3358
H -0.8245 0.7013 2.4912
H 0.9548 3.8514 0.4189
H 1.2001 -1.0033 -1.1349
C -3.0367 -0.9816 1.0438
C -0.2522 2.3824 1.3214
O 2.7581 -2.2498 -2.6104
H 1.7707 0.6765 1.8645
O 0.1328 0.0415 0.7749
H 3.1677 -1.3516 1.1821
H -4.5996 1.8917 0.8255
H -3.1995 -1.0789 2.1182
C 2.2598 -1.0182 0.6924
O 4.1519 -2.4859 -0.8639
C 3.7107 -2.9743 -3.3928
H -2.3045 -1.7311 0.7426
C 2.0836 -1.3094 -0.5965
H -1.5035 0.1364 -1.6010
C -2.1938 0.8967 -1.2351
H -0.7422 3.0921 1.9799
H -3.9789 -1.2080 0.5424
C -3.6039 2.0295 1.2499
C -0.7308 0.9691 1.4279
H 4.6653 -2.4547 -3.4027
H -1.7824 1.8746 -1.4870
C 0.6750 2.8094 0.4629
H 3.8548 -3.9717 -2.9853
H -3.1403 0.7802 -1.7650
C 1.2937 -0.2487 1.5204

Rotational constants (GHz): 0.917, 0.217, 0.203

CC(=O)N[C@]1(O)CC[C@@](OC(F)(F)F)(C(N)=O)S1, C8H11F3N2O4S:

29
CC(=O)N[C@]1(O)CC[C@@](OC(F)(F)F)(C(N)=O)S1
C -0.8084 -2.7861 -1.0328
C -1.1578 0.9930 -0.8843
O 1.0085 1.2180 -1.7878
H -1.3867 1.7835 -1.5964
C -0.8952 -1.3786 -0.4028
C 2.2310 3.2084 1.8336
H 2.6838 2.6388 2.6429
F -2.6633 -2.5791 2.2867
S 0.7033 -0.6789 0.1112
H 0.4114 -3.9378 -2.1598
H -2.5270 -0.5838 -1.5406
C -1.4629 -0.3917 -1.4218
H 1.3244 3.6875 2.1945
H 1.9478 1.2833 -1.5508
N 0.6779 2.0314 0.3715
N 0.3295 -3.0436 -1.7121
H -1.7146 1.1608 0.0382
H -0.9603 -0.5421 -2.3761
C -1.5730 -1.9991 1.8169
C 1.9800 2.2732 0.6848
H 2.9435 3.9649 1.5164
H -0.0341 2.3081 1.0249
O -1.7577 -3.5352 -0.9782
C 0.3321 1.0162 -0.5974
H 1.1292 -2.4437 -1.6234
F -1.1731 -1.1071 2.7299
O 2.8912 1.7540 0.0533
F -0.6110 -2.9139 1.7129
O -1.8686 -1.4003 0.6467

Rotational constants (GHz): 0.627, 0.278, 0.233